Distorted molecules, calculated positions (Å), displacements from the relaxed shape (Å), forces (eV/Å, ±0.009) and work on the way back, half of force times distance (eV). Atoms in the order of the SMILES, hydrogens last

**C=CCC(=O)CC(=O)[SiH3]**

atom x y z dx dy dz Fx Fy Fz work
C1 0.620 0.288 -3.261 0.164 0.007 -0.069 -0.308 -2.046 1.968 0.100
C2 1.089 -0.174 -2.088 -0.068 -0.158 0.011 -2.947 8.855 0.004 0.599
C3 1.247 0.875 -0.925 -0.070 -0.034 0.000 4.122 -2.924 0.500 0.095
C4 0.728 0.216 0.360 0.095 -0.090 0.077 -3.841 2.624 1.098 0.258
O5 1.283 -0.387 1.271 0.030 -0.087 0.139 0.100 0.554 -1.949 0.158
C6 -0.898 0.576 0.508 -0.031 0.119 0.138 2.421 -12.075 -7.341 1.263
C7 -1.567 -0.631 1.296 -0.067 -0.020 0.047 20.363 14.829 9.380 0.610
O8 -2.311 -1.220 0.897 0.154 0.010 0.054 -18.792 -14.534 -9.430 1.774
Si9 -0.504 -1.008 2.958 0.293 0.014 -0.034 -5.298 1.893 0.154 0.766
H10 0.221 -0.372 -3.928 -0.139 0.052 0.075 0.631 -2.652 -2.436 0.204
H11 -0.045 1.033 -3.425 -0.014 -0.208 -0.122 -1.175 3.551 0.625 0.399
H12 1.690 -0.891 -2.048 0.053 0.092 -0.038 4.239 -6.727 0.505 0.207
H13 0.969 1.811 -1.309 0.099 -0.066 -0.152 -1.817 1.170 0.378 0.157
H14 2.363 1.126 -0.694 -0.005 0.086 -0.018 -1.365 -1.064 -0.572 0.037
H15 -1.411 0.445 -0.634 -0.085 -0.003 -0.016 1.539 0.610 2.746 0.088
H16 -1.116 1.397 0.809 -0.053 -0.039 -0.015 -2.083 10.165 4.019 0.173
H17 0.022 0.117 3.630 0.091 -0.007 0.066 1.025 0.816 0.352 -0.055
H18 -1.962 -1.072 3.679 0.021 0.241 -0.140 1.649 -0.440 -0.103 0.028
H19 0.064 -2.226 2.880 0.012 -0.008 -0.027 1.535 -2.609 0.101 -0.018

Sum of the work: 6.844 eV. Energy above the relaxed shape: 6.530 eV

**C=C[C@H](N/C=C\[N+](=O)[O-])c1ccc(F)cc1**

atom x y z dx dy dz Fx Fy Fz work
C1 -1.725 2.165 0.742 -0.001 -0.006 0.034 1.549 -0.684 -0.593 0.009
C2 -0.417 1.825 0.966 0.040 -0.022 0.010 -3.517 0.769 -1.139 0.084
C3 0.379 0.924 0.108 -0.002 0.007 -0.005 -0.177 -0.492 0.047 0.002
N4 -0.328 0.405 -1.038 0.001 -0.012 0.013 -0.432 0.502 -1.628 0.014
C5 -0.453 1.126 -2.207 -0.001 -0.002 -0.031 0.659 -0.486 2.279 0.035
C6 -1.222 0.849 -3.267 0.004 -0.015 -0.005 -0.457 -0.087 -0.900 -0.002
N7 -2.108 -0.267 -3.331 -0.010 -0.023 -0.007 0.349 0.585 0.371 0.010
O8 -2.801 -0.384 -4.332 -0.033 0.007 0.008 0.000 -0.233 0.097 0.000
O9 -2.143 -1.025 -2.345 0.012 -0.009 0.006 -0.209 -0.136 -0.364 0.002
C10 0.878 -0.234 0.919 -0.025 0.019 0.000 1.637 -0.279 -0.293 0.023
C11 2.228 -0.675 0.767 0.007 0.000 -0.005 -1.571 -0.614 0.864 0.008
C12 2.677 -1.800 1.465 -0.024 -0.025 -0.007 0.799 1.372 -1.013 0.023
C13 1.839 -2.432 2.320 0.005 0.014 0.004 -0.890 -1.870 1.583 0.012
F14 2.283 -3.525 3.040 -0.006 -0.018 0.042 -0.122 1.001 -0.763 0.025
C15 0.530 -2.071 2.499 0.012 -0.014 0.014 -1.425 1.893 -0.765 0.027
C16 0.041 -0.902 1.773 -0.017 0.048 -0.009 0.853 -2.649 1.513 0.078
H17 -2.262 1.783 -0.134 -0.008 0.007 0.013 0.243 0.074 0.411 -0.002
H18 -2.256 2.871 1.353 0.002 0.025 -0.008 0.051 0.030 0.296 0.001
H19 0.049 2.252 1.792 -0.001 -0.002 -0.031 0.965 0.535 1.288 0.021
H20 1.224 1.490 -0.243 -0.021 0.012 0.011 0.545 0.192 -0.320 0.006
H21 -0.940 -0.406 -0.965 -0.017 -0.008 0.007 0.291 0.317 0.084 0.003
H22 0.155 2.030 -2.222 -0.003 0.008 0.004 -0.163 -0.217 -0.183 0.001
H23 -1.227 1.479 -4.140 0.005 -0.002 -0.001 -0.083 -0.143 0.016 0.000
H24 2.870 -0.149 0.103 -0.013 -0.006 0.002 0.473 0.259 -0.408 0.004
H25 3.687 -2.134 1.370 -0.035 -0.022 -0.004 0.406 -0.162 -0.071 0.005
H26 -0.156 -2.597 3.172 -0.034 0.013 0.017 0.534 0.128 -0.295 0.011
H27 -0.988 -0.655 1.935 -0.023 -0.031 0.023 -0.309 0.394 -0.113 0.004

Sum of the work: 0.404 eV. Energy above the relaxed shape: 0.411 eV